# Tautomers (calculated, isolated molecules, 298.15 K, ±1.7 kJ/mol)

| tautomer A | tautomer B | ΔH (A to B) (kJ/mol) | ΔG (A to B) (kJ/mol) |
| --- | --- | --- | --- |
| NC(O)C=C(O)O | NC(O)CC(=O)O | -90.4 | -91.6 |
| CC(O)=NCCN=[N+]=[N-] | CC(=O)NCCN=[N+]=[N-] | -53.4 | -54.9 |
| C=C(O)NCCN=[N+]=[N-] | CC(=O)NCCN=[N+]=[N-] | -106.0 | -108.6 |
| N=CCCCN | NC=CCCN | -0.6 | 1.1 |
| C=C(O)CCN(C)C=O | CC(=O)CCN(C)C=O | -51.3 | -53.3 |
| CC(O)=CCN(C)C=O | CC(=O)CCN(C)C=O | -25.6 | -30.4 |